**Calculated bond strengths of FCC1C=CCCC1 (gas phase, 298.15 K, ±0.5 kcal/mol)**

| bond | radicals formed | bond dissociation enthalpy (kcal/mol) |
| --- | --- | --- |
| C-F | [F] (fluorine atom) + [CH2]C1C=CCCC1 | 113.7 |
| C-C | [CH2]F + [CH]1C=CCCC1 | 76.0 |
| C-H | F[CH]C1C=CCCC1 + [H] (hydrogen atom) | 99.8 |
| C-H | FC[C]1C=CCCC1 + [H] (hydrogen atom) | 82.9 |
| C-H | FCC1[C]=CCCC1 + [H] (hydrogen atom) | 109.5 |
| C-H | FCC1C=[C]CCC1 + [H] (hydrogen atom) | 109.2 |
| C-H | FCC1C=C[CH]CC1 + [H] (hydrogen atom) | 84.1 |
| C-H | FCC1C=CC[CH]C1 + [H] (hydrogen atom) | 98.3 |
| C-H | FCC1[CH]CCC=C1 + [H] (hydrogen atom) | 99.2 |